# Computed enthalpies of isomers (isolated molecules, 298.15 K, from a machine-learned potential, ±0.3 kcal/mol)

## C11H13N

isomer: enthalpy above the lowest of these (kcal/mol)
- C=CC/N=C/Cc1ccccc1: 0.0
- C=CC/N=C\Cc1ccccc1: 3.2

## C15H15F3

- CC#C[C@@H]1CC[C@H](c2ccc(C(F)(F)F)cc2)C1: 0.0
- CC#C[C@@H]1CC[C@@H](c2ccc(C(F)(F)F)cc2)C1: 0.6

## C11H18N4OSSi

- C[Si](C)(C)C(=O)/C(=C/c1nc[nH]n1)[C@@H]1CNSC1: 0.0
- C[Si](C)(C)C(=O)/C(=C\c1nc[nH]n1)[C@@H]1CNSC1: 1.2